Isomers, computed (gas phase, 298.15 K):

C15H17Cl (±0.3 kcal/mol)

isomer: enthalpy above the lowest of these (kcal/mol)
Clc1ccc([C@H]2CCC=C[C@H]2C2CC2)cc1: 1.3
Clc1ccc([C@H]2CCC=C[C@@H]2C2CC2)cc1: 0.0

C8H13O2P (±0.2 kcal/mol)

C=C(/C=C\OC(C)=O)P(C)C: 1.8
C=C(/C=C/OC(C)=O)P(C)C: 0.0

C8H7FO2S (±0.5 kcal/mol)

COC(=O)c1csc(/C=C\F)c1: 20.9
COC(=O)c1cc(F)cc(S)c1: 5.3
O=C(OCS)c1cccc(F)c1: 4.8
O=C(OCF)c1cccc(S)c1: 3.1
CSc1ccc(F)c(C(=O)O)c1: 0.0

C12H14O (±0.6 kcal/mol)

C=C/C=C(/C(=O)C#CC)C1CCC1: 85.9
C#CC[C@H](COC)c1ccccc1: 57.6
C#CCCOCc1ccc(C)cc1: 54.8
CC#CCOCCc1ccccc1: 54.7
C#C[C@H](CO)Cc1ccc(C)cc1: 44.5
C=C[C@H]1C[C@H](c2ccccc2)CO1: 27.4
C=C[C@H]1CO[C@H](c2ccccc2)C1: 27.0
C[C@H]1CC[C@H](c2ccccc2)C1=O: 2.0
O=C1CCC[C@H]1Cc1ccccc1: 1.7
Cc1ccc([C@H]2CCCC2=O)cc1: 1.4
O=C1CCCC[C@H]1c1ccccc1: 1.2
O=C1CCC(c2ccccc2)CC1: 0.0

C13H17Cl (±0.6 kcal/mol)

ClCC[C@H](Cc1ccccc1)C1CC1: 9.7
Cl[C@H](CCC1CC1)Cc1ccccc1: 8.5
Cc1ccc(CC[C@H](Cl)C2CC2)cc1: 5.4
C=CC[C@H](Cl)CCCc1ccccc1: 2.9
C=C(C)[C@H](Cl)CCCc1ccccc1: 0.0

C11H17NO5 (±0.3 kcal/mol)

COC(=O)[C@H]1[C@H]2[C@H](C(=O)OC)CC[C@]2(O)[C@@H]1N: 20.4
COC(=O)[C@H]1[C@H]2[C@@H](C(=O)OC)CC[C@]2(O)[C@H]1N: 18.0
COC(=O)[C@H]1[C@H]2[C@H](C(=O)OC)CC[C@]2(O)[C@H]1N: 16.7
COC(=O)[C@H]1[C@H]2[C@@H](C(=O)OC)CC[C@@]2(O)[C@H]1N: 0.0

C13H10F3NO (±0.3 kcal/mol)

C=CO[C@H](/C=C\C(F)(F)F)c1ccc(C#N)cc1: 2.9
C=CO[C@H](/C=C/C(F)(F)F)c1ccc(C#N)cc1: 0.0

C10H18BNO6 (±0.8 kcal/mol)

O=[N+]([O-])[C@H]1CCO[C@@H]1[C@@H](O)C1(B(O)O)CCCC1: 20.1
COC(=O)[C@]1([N+](=O)[O-])CCCCCC[C@H]1B(O)O: 14.3
CCO[C@H]1CC[C@@H](B(O)O)O[C@H]1/C=N/OC(C)=O: 0.0